**Conformers (calculated, isolated molecules, atoms numbered as in the SMILES, hydrogens last, machine-learned potential, ±0.1 kcal/mol)**

**CN(CCF)C(=O)CN**

conformer: shape, relative energy (kcal/mol)
1: C1-N2-C3-C4 -87°; N2-C3-C4-F5 63°; C1-N2-C6-O7 171°; N2-C6-C8-N9 -179°; C6-C8-N9-H19 55°, 0.00
2: C1-N2-C3-C4 -92°; N2-C3-C4-F5 64°; C1-N2-C6-O7 174°; N2-C6-C8-N9 -69°; C6-C8-N9-H19 -61°, 1.66
3: C1-N2-C3-C4 -90°; N2-C3-C4-F5 174°; C1-N2-C6-O7 173°; N2-C6-C8-N9 -180°; C6-C8-N9-H19 -56°, 1.93
4: C1-N2-C3-C4 80°; N2-C3-C4-F5 -66°; C1-N2-C6-O7 2°; N2-C6-C8-N9 -180°; C6-C8-N9-H19 -56°, 1.94

**COC(=O)OB(O)c1cnnc(C)n1**

1: C1-O2-C3-O4 0°; O2-C3-O5-B6 -179°; C3-O5-B6-O7 0°; O5-B6-O7-H18 0°; O5-B6-C8-C9 -177°; hydrogen bond O7-H···O4 1.87 Å, 0.00
2: C1-O2-C3-O4 1°; O2-C3-O5-B6 -147°; C3-O5-B6-O7 17°; O5-B6-O7-H18 178°; O5-B6-C8-C9 1°; hydrogen bond O7-H···N14 2.28 Å, 2.24
3: C1-O2-C3-O4 2°; O2-C3-O5-B6 -163°; C3-O5-B6-O7 -149°; O5-B6-O7-H18 -177°; O5-B6-C8-C9 3°; hydrogen bond O7-H···N14 2.14 Å, 2.95
4: C1-O2-C3-O4 2°; O2-C3-O5-B6 136°; C3-O5-B6-O7 157°; O5-B6-O7-H18 -5°; O5-B6-C8-C9 165°, 3.66
5: C1-O2-C3-O4 -8°; O2-C3-O5-B6 -61°; C3-O5-B6-O7 168°; O5-B6-O7-H18 -3°; O5-B6-C8-C9 175°, 3.95

**Cc1cccc(/C=C/CF)c1**

1: C5-C6-C7-C8 -171°; C7-C8-C9-F10 -122°, 0.00
2: C5-C6-C7-C8 -9°; C7-C8-C9-F10 121°, 0.01
3: C5-C6-C7-C8 7°; C7-C8-C9-F10 -1°, 0.28

**Nc1ccc([C@H](NCl)C(=O)O)cc1**

1: H14-N1-C2-C3 -26°; C4-C5-C6-N7 79°; C5-C6-N7-Cl8 176°; C5-C6-C9-O10 86°; C6-C9-O11-H20 177°, 0.00
2: H14-N1-C2-C3 158°; C4-C5-C6-N7 79°; C5-C6-N7-Cl8 176°; C5-C6-C9-O10 87°; C6-C9-O11-H20 177°, 0.06
3: H14-N1-C2-C3 157°; C4-C5-C6-N7 -114°; C5-C6-N7-Cl8 54°; C5-C6-C9-O10 88°; C6-C9-O11-H20 176°, 1.24
4: H14-N1-C2-C3 156°; C4-C5-C6-N7 -136°; C5-C6-N7-Cl8 78°; C5-C6-C9-O10 134°; C6-C9-O11-H20 -178°, 1.59
5: H14-N1-C2-C3 26°; C4-C5-C6-N7 -122°; C5-C6-N7-Cl8 170°; C5-C6-C9-O10 88°; C6-C9-O11-H20 176°, 1.71

**CN(CS(C)(=O)=O)C(=O)CCCl**

1: C1-N2-C3-S4 78°; N2-C3-S4-C5 65°; C1-N2-C8-O9 -174°; N2-C8-C10-C11 -122°; C8-C10-C11-Cl12 66°, 0.00
2: C1-N2-C3-S4 -87°; N2-C3-S4-C5 -68°; C1-N2-C8-O9 -180°; N2-C8-C10-C11 -176°; C8-C10-C11-Cl12 179°, 0.47
3: C1-N2-C3-S4 -82°; N2-C3-S4-C5 -72°; C1-N2-C8-O9 175°; N2-C8-C10-C11 180°; C8-C10-C11-Cl12 179°, 0.62
4: C1-N2-C3-S4 -85°; N2-C3-S4-C5 -69°; C1-N2-C8-O9 177°; N2-C8-C10-C11 -160°; C8-C10-C11-Cl12 74°, 1.02
5: C1-N2-C3-S4 -85°; N2-C3-S4-C5 -70°; C1-N2-C8-O9 179°; N2-C8-C10-C11 -81°; C8-C10-C11-Cl12 -180°, 2.30

**CS(=O)(=O)N1CCN(C=O)CC1**

1: C1-S2-N5-C6 72°; C7-N8-C9-O10 -175°, 0.00
2: C1-S2-N5-C6 108°; C7-N8-C9-O10 2°, 1.18
3: C1-S2-N5-C6 121°; C7-N8-C9-O10 2°, 1.21
4: C1-S2-N5-C6 -84°; C7-N8-C9-O10 2°, 1.60
5: C1-S2-N5-C6 -81°; C7-N8-C9-O10 1°, 2.33